Calculated bonds broken and formed (isolated molecules, 298.15 K, bond dissociation enthalpies in kJ/mol, machine-learned potential, ±1.9 kJ/mol)

Sc1cncnn1 + hydrogen chloride, Cl -> Clc1cncnn1 + hydrogen sulfide, S: ΔH 24 kJ/mol
  broken: C-S in Sc1cncnn1 359, Cl-H in hydrogen chloride, Cl 431
  formed: C-Cl in Clc1cncnn1 386, S-H in hydrogen sulfide, S 380

COC(=O)CP + water, O -> O=C(O)CP + methanol, CO: ΔH 21 kJ/mol
  broken: C-O in COC(=O)CP 417, O-H in water, O 496
  formed: C-O in O=C(O)CP 454, O-H in methanol, CO 438

CSc1cc(C=O)on1 + hydrogen fluoride, F -> CSc1cc(F)on1 + formaldehyde, C=O: ΔH 87 kJ/mol
  broken: C-C in CSc1cc(C=O)on1 425, F-H in hydrogen fluoride, F 570
  formed: C-F in CSc1cc(F)on1 540, C-H in formaldehyde, C=O 368